# Proton affinities, computed (isolated molecules, 298.15 K, machine-learned potential, ±0.6 kcal/mol)

## CS(=O)(=O)CNc1cccc(Br)c1

ion formed: atom; proton affinity (kcal/mol)
- CS(=O)(=O)C[NH2+]c1cccc(Br)c1: N; 206.7
- CS(=O)(=[OH+])CNc1cccc(Br)c1: O; 195.5

## CS(=O)(=O)CNc1cccc(C#N)c1

- CS(=O)(=O)C[NH2+]c1cccc(C#N)c1: N; 201.7
- CS(=O)(=O)CNc1cccc(C#[NH+])c1: N; 198.3
- CS(=O)(=[OH+])CNc1cccc(C#N)c1: O; 191.8

## CS(=O)(=O)CNc1cccc(C(F)(F)F)c1

- CS(=O)(=O)C[NH2+]c1cccc(C(F)(F)F)c1: N; 204.1
- CS(=O)(=[OH+])CNc1cccc(C(F)(F)F)c1: O; 193.7

## CS(=O)(=O)CNc1cccc(C2CC2)c1

- CS(=O)(=O)C[NH2+]c1cccc(C2CC2)c1: N; 213.8
- CS(=O)(=[OH+])CNc1cccc(C2CC2)c1: O; 201.6

## CS(=O)(=O)CNc1cccc(N)c1

- CS(=O)(=O)CNc1cccc([NH3+])c1: N; 213.5
- CS(=O)(=O)C[NH2+]c1cccc(N)c1: N; 213.4
- CS(=O)(=[OH+])CNc1cccc(N)c1: O; 201.7

## CS(=O)(=O)CNc1cccc(O)c1

- CS(=O)(=O)C[NH2+]c1cccc(O)c1: N; 210.8
- CS(=O)(=O)CNc1cccc([OH2+])c1: O; 182.5